## Bond strengths of CCC1CCCC(CC)O1, calculated (gas phase, 298.15 K, ±0.5 kcal/mol)

bond: radicals formed, bond dissociation enthalpy (kcal/mol)
C-H: [CH2]CC1CCCC(CC)O1 + [H], 101.5
C-H: C[CH]C1CCCC(CC)O1 + [H], 100.7
C-H: CCC1[CH]CCC(CC)O1 + [H], 100.6
C-H: CCC1C[CH]CC(CC)O1 + [H], 98.9
C-H: CC[C]1CCCC(CC)O1 + [H], 95.3
C-C: [CH3] + [CH2]C1CCCC(CC)O1, 90.9
C-C: [CH2]C + CCC1CCC[CH]O1, 87.9